Interaction energies (computed, isolated molecules, molecules kept rigid in the shapes that they have in contact, zero with the same shapes far apart, machine-learned potential, ±0.1 kcal/mol)

C=C=CCS and CS, S···S

distance (Å),energy (kcal/mol)
3.57,-3.0
3.77,-4.3
3.97,-4.7
4.17,-4.5
4.37,-4.0
4.67,-3.2
4.97,-2.5
5.47,-1.6
5.97,-1.0
6.97,-0.3
7.97,-0.1
9.97,0.0

C[C@@H](Br)CN and N, N···N

distance (Å),energy (kcal/mol)
2.75,-1.7
2.95,-3.7
3.15,-4.1
3.35,-3.9
3.55,-3.4
3.85,-2.6
4.15,-1.9
4.65,-1.2
5.15,-0.8
6.15,-0.4
7.15,-0.2
9.15,-0.1

CC(=N)O and Cc1ccccc1, H···C

distance (Å),energy (kcal/mol)
1.97,-2.4
2.17,-4.1
2.37,-4.5
2.57,-4.3
2.77,-3.8
3.07,-3.0
3.37,-2.2
3.87,-1.3
4.37,-0.8
5.37,-0.3
6.37,-0.1
8.37,0.0

F and CS(C)=O, H···O

distance (Å),energy (kcal/mol)
1.20,-2.4
1.40,-12.9
1.60,-15.0
1.80,-13.9
2.00,-11.9
2.30,-8.8
2.60,-6.3
3.10,-3.6
3.60,-2.1
4.60,-0.8
5.60,-0.4
7.60,-0.1

O=C[O-] and Clc1ccccc1, O···H

distance (Å),energy (kcal/mol)
1.73,-9.0
1.93,-13.8
2.13,-14.9
2.33,-14.3
2.53,-13.1
2.83,-11.0
3.13,-9.1
3.63,-6.7
4.13,-5.1
5.13,-3.1
6.13,-2.1
8.13,-1.2

NCC(O)O and N#Cc1ccccc1, H···N

distance (Å),energy (kcal/mol)
1.64,-3.3
1.84,-7.3
2.04,-8.1
2.24,-7.6
2.44,-6.7
2.74,-5.1
3.04,-3.8
3.54,-2.3
4.04,-1.5
5.04,-0.7
6.04,-0.3
8.04,-0.1